Calculated geometry (gas phase, Å, at the energy minimum):

CC(C)(C)c1cccn1/C=C/[C@@]12COO[C@@H]1N[C@H](CO)O2, C15H22N2O4

43
C15H22N2O4
H 0.0521 3.6576 1.0331
C -3.6046 1.6372 -0.6804
H -0.2502 -3.9774 1.4040
H -1.4711 3.0954 1.7326
C -1.2085 2.5894 -0.3592
H 2.2077 -0.3778 -0.8544
H -5.2503 0.1158 -0.7293
C 3.9053 -0.5688 0.4602
N 2.8128 -2.3734 -0.8027
C 0.7755 -2.3034 0.4683
H -3.2825 -1.5732 0.0166
C -0.0675 2.2613 -1.3314
C 1.5369 -3.0550 -0.6764
H -0.4574 2.1237 -2.3398
H 4.6280 -0.3588 -0.3249
C -0.5425 -1.7236 0.0645
C -0.8268 -0.4310 0.2351
H -1.2546 -2.4061 -0.3827
H -2.6524 4.2072 -0.1639
C -3.2364 -0.5234 -0.2078
H -0.1465 1.9667 1.4703
C -2.2719 1.5151 -0.3682
H 3.4952 -2.9054 -0.2687
H -4.0988 2.5517 -0.9553
N -2.0490 0.1696 -0.0770
O 1.7896 -4.2601 1.2099
H 3.8267 -1.7658 1.9675
C -0.6601 2.8313 1.0545
H 0.9902 -3.0984 -1.6167
H -1.0888 4.6858 -0.8267
C -4.2132 0.3554 -0.5738
H 0.6469 3.0859 -1.3492
O 1.6654 -4.3885 -0.2452
H 0.8194 -3.0472 2.5120
H -0.0828 0.2192 0.6607
C 2.6342 -1.1035 -0.1546
C -1.8445 3.9003 -0.8273
O 4.4952 -1.5174 1.3224
O 1.6886 -1.3174 0.9139
H 3.6742 0.3621 0.9837
C 0.6840 -3.4205 1.4999
H -2.2402 3.8077 -1.8381
H 0.4727 1.3580 -1.0557

Rotational constants (GHz): 0.545, 0.181, 0.149

CC(C)(C)c1cccn1/C=C/[C@@]12COO[C@H]1N[C@@H](CO)O2, C15H22N2O4

43
C15H22N2O4
O -1.7678 -1.7710 -0.8904
O 0.0116 -2.4074 -3.9508
O 0.5709 -3.3501 -2.8973
C 0.3948 -0.8909 -1.5529
H -0.7514 0.4784 1.9957
H 4.5656 1.7246 -0.1834
H -2.6364 -1.1364 1.0742
H 3.0138 -0.2431 -1.1781
H 1.2080 3.5425 2.8606
H 0.8434 4.4588 1.3911
H -0.4808 -0.0178 0.1337
C -0.7760 -1.7642 -1.8931
N 1.4461 0.7556 -0.1190
H 0.3523 1.2150 3.1520
C 0.1201 2.4058 1.3551
C -0.4169 1.4276 2.4097
C -0.9633 2.7352 0.3187
H 1.2275 -0.9215 -2.2422
H -1.8286 3.1702 0.8208
H -2.2810 -3.6234 -0.1371
C -1.3003 -2.4833 1.3993
H -0.5861 3.4599 -0.4029
H -1.2274 -3.3477 2.0564
H -1.2715 1.8733 2.9208
C 1.3782 1.8849 0.6986
C -0.4337 -3.2453 -1.9414
C 0.4631 3.7080 2.0829
H 2.9335 3.2900 1.2990
O -2.4425 -1.7533 1.7866
C 2.7462 0.5932 -0.5589
H -1.3041 1.8615 -0.2332
H -0.3871 -1.8883 1.5086
H -1.3232 -3.7934 -2.2716
H 0.5842 -3.0723 -0.2157
H -0.4369 4.1024 2.5544
C -1.0878 -1.6425 -3.3707
C 2.6463 2.4106 0.7514
C -1.4330 -2.9492 -0.0294
C 3.5079 1.5950 -0.0352
C 0.3880 -0.0728 -0.4973
H -0.9890 -0.6451 -3.7905
N -0.2291 -3.5828 -0.5539
H -2.0479 -2.0910 -3.6246

Rotational constants (GHz): 0.476, 0.214, 0.175

CC(C)(C)c1cccn1/C=C\[C@@]12COO[C@@H]1N[C@@H](CO)O2, C15H22N2O4

43
C15H22N2O4
C 2.2431 1.0187 1.9416
H -0.4045 2.5327 2.9115
H -0.2314 2.6444 -1.3984
C 0.1774 1.6166 2.9712
C -0.2060 1.8449 -0.6684
C -2.3067 0.6261 -0.5260
C 0.7469 1.0987 1.5982
H 0.1138 0.6602 -4.1158
O -2.5222 -1.0519 2.1988
H -2.4388 -0.8173 1.2649
H -3.8473 -0.8964 -0.8112
H 1.9369 0.1580 -0.8824
H -0.2661 -1.8559 -3.9907
H -1.9229 -2.1353 -2.2557
O 2.2868 0.9276 3.3558
C -1.8309 -1.1933 -1.7453
N -0.5936 0.5219 3.4870
H -2.7264 1.4148 0.0741
C -0.1966 -0.6466 2.7407
C 0.6157 -0.6194 -2.4328
C 0.5269 -1.9112 -3.2454
C -0.7066 -0.3951 -1.7395
H 0.6789 -1.1065 3.2043
H 2.6950 0.1118 1.5466
O 1.3160 1.9500 3.7382
H 1.0741 1.4722 -2.8726
H -1.4918 -2.1124 3.5747
C 0.4993 2.0186 0.4493
C 0.9244 0.5306 -3.3987
H -1.5807 0.6793 3.3155
O 0.1667 -0.1713 1.4294
H 1.5463 -1.5528 -0.7060
H 0.3390 -2.7704 -2.6020
N -1.0110 0.7167 -0.9748
C -1.3142 -1.6546 2.6031
H 2.7831 1.9064 1.6052
C -2.8431 -0.5499 -0.9850
H 2.6828 -1.0215 -1.9606
H 1.8403 0.3124 -3.9499
C 1.7644 -0.7673 -1.4284
H -0.9958 -2.4305 1.9038
H 1.4718 -2.0759 -3.7635
H 1.0071 2.9728 0.5390

Rotational constants (GHz): 0.502, 0.258, 0.213

Cc1ccc([C@@H](O)/C=C\OC(F)(F)F)cc1, C11H11F3O2

27
C11H11F3O2
F -0.4538 4.6412 1.0058
C -1.6847 2.3332 0.1342
H 1.3651 0.7148 -0.7437
O -0.5638 2.9403 -0.4248
C -0.2810 -0.6447 -0.5351
C 2.5338 -3.1982 1.5089
C -2.0103 1.1000 -0.2221
C -0.6859 -1.8763 -0.0278
H 3.2251 -2.6211 2.1207
H -0.1062 -3.6490 1.0265
H 2.0266 -3.9160 2.1507
F 0.6133 4.6901 -0.8645
C 1.0419 -0.2446 -0.3595
H -2.8558 0.6346 0.2642
C 1.9422 -1.0633 0.3097
H -0.7075 0.9421 -1.8889
O -2.2537 -0.4386 -1.9543
H -1.7114 -2.1944 -0.1585
F -1.5308 4.9028 -0.8281
C 1.5473 -2.3021 0.8155
C -1.2646 0.2758 -1.2256
H -1.7995 -1.0256 -2.5633
C 0.2216 -2.6935 0.6373
H 2.9667 -0.7379 0.4379
H 3.1244 -3.7592 0.7838
C -0.4918 4.2761 -0.2774
H -2.2070 2.9136 0.8785

Rotational constants (GHz): 0.942, 0.243, 0.210

CC[C@@H]1C[C@@H]2[C@H](/C=N\c3nnsc3Br)OCC[C@@H]2S[C@H]1C(N)=O, C14H19BrN4O2S2

42
C14H19BrN4O2S2
H -1.4854 -0.5220 1.2167
H 0.0607 1.0124 -0.2377
C -2.2965 -0.2773 -2.9177
N 0.4775 4.2205 -0.1471
H -1.1824 -1.7409 -0.0045
H -2.0757 0.6090 -3.5256
C 0.5279 -2.5633 1.7240
H -0.6251 -1.4012 -3.6792
C -1.0475 -1.1144 -2.7144
H -1.3166 -2.0313 -2.1892
S 1.2062 3.9983 1.3415
H 0.7203 -0.4409 1.9431
C -0.0128 -0.3394 -1.9003
H -0.4367 -2.6968 2.2200
C 1.7560 -0.9694 0.1767
H 2.5514 -1.6623 0.4644
H 1.5998 -2.1313 3.5512
H 0.5556 -3.2888 0.9054
C 0.5622 -1.1567 1.1330
O 2.4142 0.9965 1.3848
H -3.6440 1.0704 0.3533
O -2.8287 0.1313 -1.6691
H -1.6552 1.8214 -1.6452
N 2.9794 0.9232 -0.7980
C 1.6424 -2.8391 2.7234
C -2.6546 1.4978 0.2101
C -1.9153 0.9767 -0.9951
C -0.7749 -0.8348 0.4498
H 2.9714 0.4030 -1.6566
N -2.2573 2.3397 1.0793
C 2.4015 0.4174 0.3118
Br -0.1692 2.3283 3.6189
C -0.6176 0.2444 -0.6178
H 3.4809 1.7888 -0.7217
H -3.0771 -0.8505 -3.4122
C -1.0211 2.9696 0.9312
C -0.0818 3.0835 1.9317
H 2.6308 -2.7531 2.2713
S 1.3688 -1.4761 -1.5192
H 0.3761 0.4821 -2.5070
N -0.6673 3.6203 -0.2161
H 1.5597 -3.8450 3.1321

Rotational constants (GHz): 0.248, 0.167, 0.142

CC(=O)[C@@H]1C[C@H]1/C=C/OC(F)(F)F, C8H9F3O2

22
C8H9F3O2
C -0.2563 0.7393 0.5959
C -1.4092 0.5224 -0.3150
H 0.6132 4.0670 -2.5146
O -0.8040 3.3480 -0.5545
F 0.0106 -4.2441 0.5570
F -0.7440 -3.9169 2.5358
C 0.7074 2.9965 -2.3644
H -2.2366 1.2101 -0.2295
H 1.7495 2.7353 -2.1763
H 1.5878 -0.1948 1.3733
C -0.1420 2.5623 -1.2015
H -0.9557 -1.8893 1.0816
C 0.5530 -0.3822 1.1148
C 0.0653 -1.6031 1.2848
H 0.3994 2.4638 -3.2647
H -0.3365 1.6083 1.2367
O 0.8873 -2.6058 1.7800
H -1.6483 -0.4832 -0.6244
C 0.3549 -3.8411 1.7823
H 0.4813 0.4678 -1.4868
F 1.2548 -4.6727 2.2635
C -0.1319 1.1124 -0.8739

Rotational constants (GHz): 2.519, 0.252, 0.248